# Conformers (computed, gas phase, atoms numbered as in the SMILES, hydrogens last, machine-learned potential, ±0.1 kcal/mol)

## CC(=O)CC[C@H](O)C#N

conformer	shape	relative energy (kcal/mol)
1	C1-C2-C4-C5 -168°; C2-C4-C5-C6 -66°; C4-C5-C6-O7 86°; C5-C6-O7-H18 -44°; hydrogen bond O7-H···O3 1.81 Å	0.00
2	C1-C2-C4-C5 -173°; C2-C4-C5-C6 -65°; C4-C5-C6-O7 87°; C5-C6-O7-H18 -44°; hydrogen bond O7-H···O3 1.82 Å	0.01
3	C1-C2-C4-C5 177°; C2-C4-C5-C6 83°; C4-C5-C6-O7 -51°; C5-C6-O7-H18 -36°; hydrogen bond O7-H···O3 2.03 Å	1.38
4	C1-C2-C4-C5 180°; C2-C4-C5-C6 67°; C4-C5-C6-O7 176°; C5-C6-O7-H18 172°	2.01
5	C1-C2-C4-C5 178°; C2-C4-C5-C6 180°; C4-C5-C6-O7 61°; C5-C6-O7-H18 179°	2.53

## O=C(O)c1ccccc1C(=O)Nc1cnc[nH]1

conformer	shape	relative energy (kcal/mol)
1	O1-C2-O3-H18 -1°; O1-C2-C4-C5 140°; C8-C9-C10-O11 27°; C9-C10-N12-C13 179°; C10-N12-C13-C14 178°; hydrogen bond N12-H···O1 1.78 Å; hydrogen bond N17-H···O11 2.02 Å	0.00
2	O1-C2-O3-H18 0°; O1-C2-C4-C5 157°; C8-C9-C10-O11 104°; C9-C10-N12-C13 -179°; C10-N12-C13-C14 179°; hydrogen bond N17-H···O11 2.05 Å	1.51
3	O1-C2-O3-H18 5°; O1-C2-C4-C5 33°; C8-C9-C10-O11 -121°; C9-C10-N12-C13 -179°; C10-N12-C13-C14 -179°; hydrogen bond N17-H···O11 2.04 Å	1.81
4	O1-C2-O3-H18 -2°; O1-C2-C4-C5 -62°; C8-C9-C10-O11 32°; C9-C10-N12-C13 -180°; C10-N12-C13-C14 -178°; hydrogen bond N17-H···O11 2.04 Å	3.59
5	O1-C2-O3-H18 -1°; O1-C2-C4-C5 139°; C8-C9-C10-O11 27°; C9-C10-N12-C13 180°; C10-N12-C13-C14 -3°; hydrogen bond N12-H···O1 1.77 Å	4.92